Distorted molecules: calculated positions (bohr) and forces (hartree/bohr, ±0.00018); atoms in the order of the SMILES, hydrogens last

COCC1=C[C@@H]1S(C)(=O)=O

Energy above the relaxed shape: 0.0069 hartree

Positions:
C1 3.365 2.536 -1.513
O2 1.016 2.157 -2.786
C3 -1.007 3.235 -1.534
C4 -1.797 1.818 0.741
C5 -2.325 1.592 3.107
C6 -2.619 -0.719 1.649
S7 -0.254 -3.176 1.999
C8 0.169 -4.223 -1.162
O9 -1.404 -5.198 3.336
O10 2.060 -1.943 2.804
H11 3.691 4.585 -1.343
H12 4.721 1.635 -2.643
H13 3.327 1.754 0.332
H14 -2.612 3.233 -2.914
H15 -0.611 5.233 -1.052
H16 -2.412 2.387 4.999
H17 -4.438 -1.523 1.226
H18 1.641 -5.640 -1.049
H19 -1.588 -4.949 -1.880
H20 0.848 -2.703 -2.298

Forces:
C1 -0.0253 0.0261 -0.0024
O2 0.0112 -0.0093 -0.0050
C3 -0.0221 0.0153 -0.0106
C4 0.0014 0.0018 -0.0032
C5 0.0045 0.0216 0.0268
C6 0.0129 -0.0227 -0.0077
S7 0.0007 0.0343 -0.0223
C8 0.0082 -0.0015 0.0122
O9 -0.0016 -0.0154 0.0165
O10 -0.0131 -0.0123 -0.0005
H11 0.0044 -0.0051 -0.0031
H12 0.0210 -0.0084 -0.0130
H13 0.0002 -0.0109 0.0181
H14 0.0115 0.0002 0.0118
H15 -0.0015 -0.0071 0.0010
H16 -0.0016 -0.0037 -0.0089
H17 -0.0067 -0.0043 -0.0015
H18 -0.0011 -0.0068 -0.0008
H19 -0.0053 -0.0053 -0.0008
H20 0.0025 0.0136 -0.0065

O=C(CCc1ccccc1)C[C@@H](O)CCl

Energy above the relaxed shape: 0.0569 hartree

Positions:
O1 -4.384 0.613 1.313
C2 -2.678 1.519 0.172
C3 -0.175 0.262 -0.559
C4 -0.145 -2.518 0.174
C5 2.169 -3.752 -0.491
C6 2.468 -4.782 -2.889
C7 4.644 -5.873 -3.743
C8 6.761 -6.059 -2.163
C9 6.473 -5.010 0.428
C10 4.286 -3.868 1.095
C11 -2.997 4.224 -0.784
C12 -4.482 5.986 0.785
O13 -7.236 4.994 0.720
C14 -3.790 6.153 3.531
Cl15 -0.692 7.259 3.945
H16 0.138 0.472 -2.465
H17 1.399 1.216 0.409
H18 -1.948 -3.539 -0.579
H19 -0.629 -2.682 2.207
H20 0.864 -4.730 -4.352
H21 4.907 -6.770 -5.566
H22 8.620 -6.948 -2.727
H23 8.024 -5.155 1.550
H24 3.919 -3.344 2.992
H25 -3.677 4.261 -2.684
H26 -0.941 5.081 -0.814
H27 -4.539 7.926 0.170
H28 -7.026 3.283 1.221
H29 -5.083 7.340 4.620
H30 -3.801 4.268 4.564

Forces:
O1 -0.0201 -0.0349 0.0255
C2 0.0226 0.0398 -0.0315
C3 -0.0174 -0.0123 0.0564
C4 -0.0771 -0.0042 0.0220
C5 0.0392 -0.0246 -0.0280
C6 -0.0487 0.0089 -0.0353
C7 0.0532 -0.0229 0.0049
C8 -0.0007 0.0183 0.0446
C9 -0.0037 -0.0267 -0.0965
C10 -0.0303 -0.0030 0.0064
C11 0.0790 0.0223 0.0034
C12 -0.0691 -0.0239 0.0211
O13 0.0388 0.0398 -0.0013
C14 -0.0078 -0.0376 0.0348
Cl15 0.0145 0.0098 0.0004
H16 0.0053 0.0080 -0.0475
H17 -0.0064 0.0022 -0.0013
H18 0.0342 0.0178 0.0000
H19 0.0124 0.0047 -0.0051
H20 0.0203 0.0014 0.0292
H21 -0.0120 0.0061 -0.0029
H22 -0.0284 0.0118 0.0059
H23 0.0381 -0.0021 0.0378
H24 0.0055 0.0112 0.0181
H25 -0.0045 -0.0033 -0.0140
H26 -0.0353 -0.0158 -0.0063
H27 -0.0020 0.0015 -0.0158
H28 0.0008 -0.0148 0.0036
H29 0.0029 0.0024 -0.0091
H30 -0.0033 0.0204 -0.0196